Conformers (computed, gas phase, atoms numbered as in the SMILES, hydrogens last, machine-learned potential, ±0.4 kJ/mol)

O=C(Oc1cccc2ncccc12)C1CCC1

{"conformer": "1", "shape": "O1-C2-O3-C4 2°; C2-O3-C4-C5 -101°; O1-C2-C14-C15 21°", "relative_energy_kj_per_mol": 0.00}
{"conformer": "2", "shape": "O1-C2-O3-C4 1°; C2-O3-C4-C5 -101°; O1-C2-C14-C15 41°", "relative_energy_kj_per_mol": 0.54}
{"conformer": "3", "shape": "O1-C2-O3-C4 -3°; C2-O3-C4-C5 -74°; O1-C2-C14-C15 -8°", "relative_energy_kj_per_mol": 1.72}
{"conformer": "4", "shape": "O1-C2-O3-C4 1°; C2-O3-C4-C5 80°; O1-C2-C14-C15 -87°", "relative_energy_kj_per_mol": 3.51}

C=C/C=C(/S)C(=O)CC

{"conformer": "1", "shape": "C1-C2-C3-C4 -179°; C3-C4-S5-H14 136°; C3-C4-C6-O7 -35°; C4-C6-C8-C9 -172°", "relative_energy_kj_per_mol": 0.00}
{"conformer": "2", "shape": "C1-C2-C3-C4 -180°; C3-C4-S5-H14 1°; C3-C4-C6-O7 -21°; C4-C6-C8-C9 -178°", "relative_energy_kj_per_mol": 1.63}
{"conformer": "3", "shape": "C1-C2-C3-C4 -179°; C3-C4-S5-H14 136°; C3-C4-C6-O7 -43°; C4-C6-C8-C9 -62°", "relative_energy_kj_per_mol": 2.39}
{"conformer": "4", "shape": "C1-C2-C3-C4 -179°; C3-C4-S5-H14 143°; C3-C4-C6-O7 -110°; C4-C6-C8-C9 180°", "relative_energy_kj_per_mol": 3.61}
{"conformer": "5", "shape": "C1-C2-C3-C4 180°; C3-C4-S5-H14 -179°; C3-C4-C6-O7 -179°; C4-C6-C8-C9 -82°", "relative_energy_kj_per_mol": 3.74}

19
C=C/C=C(/S)C(=O)CC conformer 1, 0.00 kJ/mol
C 0.467 2.096 3.039
C 0.351 1.464 1.863
C -0.769 0.583 1.595
C -1.002 -0.123 0.467
S -2.317 -1.306 0.498
C -0.107 -0.049 -0.734
O 0.437 0.995 -1.030
C 0.108 -1.309 -1.541
C 1.185 -1.143 -2.596
H -0.274 1.972 3.817
H 1.300 2.753 3.242
H 1.086 1.611 1.086
H -1.473 0.455 2.411
H -2.856 -0.997 -0.688
H -0.846 -1.588 -1.996
H 0.335 -2.121 -0.846
H 1.314 -2.068 -3.154
H 2.136 -0.876 -2.142
H 0.923 -0.349 -3.293

19
C=C/C=C(/S)C(=O)CC conformer 2, 1.63 kJ/mol
C -3.036 0.132 -2.140
C -1.849 0.037 -1.523
C -1.770 -0.135 -0.086
C -0.659 -0.245 0.677
S -0.747 -0.385 2.440
C 0.736 -0.227 0.124
O 0.954 -0.493 -1.040
C 1.857 0.142 1.070
C 3.209 0.177 0.384
H -3.964 0.068 -1.586
H -3.102 0.268 -3.209
H -0.931 0.083 -2.086
H -2.728 -0.147 0.424
H -2.081 -0.353 2.511
H 1.856 -0.578 1.893
H 1.607 1.104 1.525
H 3.987 0.441 1.097
H 3.216 0.905 -0.425
H 3.446 -0.792 -0.049

19
C=C/C=C(/S)C(=O)CC conformer 3, 2.39 kJ/mol
C -2.551 2.202 0.913
C -1.488 1.387 0.870
C -0.471 1.526 -0.155
C 0.625 0.753 -0.307
S 1.608 0.970 -1.761
C 0.961 -0.363 0.638
O 0.837 -0.205 1.835
C 1.399 -1.684 0.052
C 0.288 -2.299 -0.799
H -2.680 2.993 0.186
H -3.307 2.096 1.676
H -1.363 0.614 1.614
H -0.636 2.309 -0.888
H 2.804 0.937 -1.161
H 2.288 -1.537 -0.562
H 1.656 -2.330 0.889
H -0.615 -2.444 -0.208
H 0.045 -1.659 -1.646
H 0.600 -3.267 -1.185

19
C=C/C=C(/S)C(=O)CC conformer 4, 3.61 kJ/mol
C -1.992 -2.398 1.207
C -1.084 -1.468 0.885
C -1.091 -0.131 1.450
C -0.213 0.834 1.133
S -0.337 2.450 1.823
C 0.892 0.673 0.124
O 2.048 0.626 0.483
C 0.482 0.658 -1.328
C 1.653 0.495 -2.278
H -1.953 -3.391 0.786
H -2.789 -2.180 1.905
H -0.289 -1.724 0.193
H -1.845 0.081 2.200
H 0.983 2.643 1.930
H -0.054 1.596 -1.503
H -0.266 -0.126 -1.461
H 1.308 0.504 -3.310
H 2.173 -0.442 -2.095
H 2.373 1.299 -2.145